Distorted molecules, calculated positions (Å), displacements from the relaxed shape (Å), forces (eV/Å, ±0.009) and work on the way back, half of force times distance (eV). Atoms in the order of the SMILES, hydrogens last

## C#C[C@@H]1C[C@H]1/C=C\O

16
positions, displacements, forces, work
C 2.727 1.602 -0.300 0.000 0.000 0.000 0.044 0.008 -0.007 0.000
C 1.559 1.308 -0.227 0.000 0.000 0.000 0.008 0.009 0.000 0.000
C 0.177 0.926 -0.140 0.000 0.000 0.000 -0.031 -0.011 0.004 0.000
C -0.585 1.140 1.145 0.000 0.000 0.000 -0.009 -0.019 -0.042 0.000
C -0.216 -0.254 0.746 0.000 0.000 0.000 0.048 0.015 -0.058 0.000
C -1.259 -1.192 0.261 0.000 0.000 0.000 -0.292 -0.180 -0.011 0.000
C -1.137 -1.874 -0.880 0.000 0.000 0.000 -2.781 -2.666 -1.576 0.000
O -0.081 -1.812 -1.728 0.000 0.000 0.000 -0.381 -0.221 0.001 0.000
H 3.752 1.871 -0.368 0.000 0.000 0.000 -0.029 -0.006 0.006 0.000
H -0.396 1.035 -1.051 0.000 0.000 0.000 0.008 -0.001 0.013 0.000
H -1.622 1.425 1.045 0.000 0.000 0.000 -0.009 0.009 0.001 0.000
H -0.046 1.595 1.960 0.000 0.000 0.000 0.007 -0.005 0.016 0.000
H 0.613 -0.682 1.296 0.000 0.000 0.000 0.002 -0.013 0.001 0.000
H -2.150 -1.346 0.853 0.000 0.000 0.000 0.009 0.006 0.004 0.000
H -2.125 -2.756 -1.344 -0.229 -0.203 -0.107 3.423 3.045 1.591 0.786
H 0.562 -1.188 -1.373 0.000 0.000 0.000 -0.017 0.031 0.057 0.000

Sum of the work: 0.786 eV. Energy above the relaxed shape: 1.059 eV

## CP(C)C/C=C/c1ccc(C(F)(F)F)cc1

30
positions, displacements, forces, work
C 2.161 -1.099 -2.666 0.027 0.025 0.000 -0.749 -2.345 -0.545 0.039
P 0.526 -1.912 -3.221 -0.016 -0.048 -0.021 0.938 1.036 0.506 0.038
C 0.616 -1.488 -4.999 -0.009 -0.010 -0.006 -0.487 0.453 0.141 0.000
C -0.594 -0.527 -2.647 0.003 -0.035 0.038 -0.190 1.270 -3.200 0.083
C -0.740 -0.446 -1.225 0.011 -0.003 -0.022 -0.151 0.160 1.822 0.021
C -0.293 0.555 -0.451 0.010 -0.007 -0.011 -0.246 -0.232 1.229 0.007
C -0.419 0.621 1.067 -0.011 -0.024 0.046 0.599 1.986 -3.038 0.097
C -0.672 -0.448 1.835 0.000 0.020 0.010 -0.063 -2.432 0.857 0.020
C -0.745 -0.343 3.219 0.045 -0.002 0.018 -0.663 -0.217 -0.578 0.020
C -0.645 0.911 3.757 -0.006 0.004 -0.040 0.517 0.388 2.707 0.055
C -0.698 1.086 5.316 0.025 0.029 0.031 -2.509 -1.476 -3.022 0.100
F -1.383 2.178 5.615 -0.011 0.004 -0.021 -0.139 0.518 0.469 0.003
F 0.463 1.143 5.835 -0.031 0.014 -0.012 2.263 0.314 1.236 0.040
F -1.353 0.027 5.874 0.004 -0.004 0.012 0.275 0.529 -0.073 0.001
C -0.331 2.040 3.003 0.027 0.017 -0.014 -0.568 -0.523 0.199 0.014
C -0.242 1.892 1.649 -0.001 0.005 0.006 0.387 0.539 -1.443 0.003
H 2.264 -0.099 -3.002 0.022 -0.001 0.018 0.090 0.939 -0.372 0.003
H 2.963 -1.756 -3.041 0.005 -0.035 0.015 -0.156 0.463 0.005 0.008
H 2.191 -1.172 -1.600 -0.006 -0.040 -0.022 0.039 0.200 0.698 0.012
H -0.317 -1.742 -5.491 0.015 -0.040 -0.030 -0.231 0.076 -0.036 0.003
H 0.869 -0.445 -5.203 -0.004 -0.015 -0.032 -0.142 0.017 0.167 0.003
H 1.363 -2.087 -5.458 -0.020 0.017 0.004 0.758 -0.626 -0.350 0.014
H -0.209 0.473 -3.058 0.012 0.013 0.010 -0.319 -1.298 0.435 0.008
H -1.574 -0.692 -3.187 -0.014 0.003 -0.027 0.800 0.050 0.694 0.015
H -1.233 -1.286 -0.762 0.007 0.008 -0.020 -0.118 -0.192 0.258 0.004
H 0.180 1.418 -0.907 0.024 0.001 0.020 -0.002 -0.021 -0.042 0.000
H -0.750 -1.449 1.401 0.024 -0.003 0.025 -0.049 0.389 0.006 0.001
H -0.994 -1.228 3.785 0.002 -0.020 -0.026 0.171 0.191 0.276 0.005
H -0.261 2.982 3.491 -0.022 -0.009 0.010 0.179 0.586 0.166 0.004
H -0.018 2.746 0.964 0.010 -0.010 -0.071 -0.235 -0.742 0.826 0.027

Sum of the work: 0.648 eV. Energy above the relaxed shape: 0.643 eV